# Bond dissociation enthalpies of N#CC1COCSC1, calculated (gas phase, 298.15 K, some bonds left out, machine-learned potential, ±0.5 kcal/mol)

bond: radicals formed, bond dissociation enthalpy (kcal/mol)
- C-H: N#C[C]1COCSC1 + [H], 90.9
- C-H: N#CC1CO[CH]SC1 + [H], 91.7
- C-H: N#CC1[CH]SCOC1 + [H], 93.2
- C-C: [C]#N + [CH]1COCSC1, 117.1